## Bond strengths (calculated, gas phase, 298.15 K, some bonds left out, ±2 kJ/mol)

### C=CCCC1CC(O)(OCC)CS1

bond: radicals formed, bond dissociation enthalpy (kJ/mol)
C-C: [CH]=C + [CH2]CC1CC(O)(OCC)CS1, 421.7
C-C: [CH2]C=C + [CH2]C1CC(O)(OCC)CS1, 311.5
C-C: [CH2]CC=C + CCOC1(O)C[CH]SC1, 347.4
C-O: C=CCCC1C[C](OCC)CS1 + [OH], 416.3
C-O: C=CCCC1C[C](O)CS1 + CC[O], 381.0
C-O: C=CCCC1CC([O])(O)CS1 + [CH2]C, 358.2
C-C: [CH2]OC1(O)CSC(CCC=C)C1 + [CH3], 368.6
C-H: [CH]=CCCC1CC(O)(OCC)CS1 + [H], 466.8
C-H: C=[C]CCC1CC(O)(OCC)CS1 + [H], 450.5
C-H: C=C[CH]CC1CC(O)(OCC)CS1 + [H], 357.9
C-H: C=CC[CH]C1CC(O)(OCC)CS1 + [H], 412.0
C-H: C=CCC[C]1CC(O)(OCC)CS1 + [H], 386.2
C-H: C=CCCC1[CH]C(O)(OCC)CS1 + [H], 421.4
O-H: C=CCCC1CC([O])(OCC)CS1 + [H], 443.4
C-H: C=CCCC1CC(O)(O[CH]C)CS1 + [H], 400.2
C-H: [CH2]COC1(O)CSC(CCC=C)C1 + [H], 429.0
C-H: C=CCCC1CC(O)(OCC)[CH]S1 + [H], 384.5

### C=C(C)CC(=O)OO[N+](=O)[O-]

C-C: C=[C]CC(=O)OO[N+](=O)[O-] + [CH3], 424.1
C-C: C=[C]C + [CH2]C(=O)OO[N+](=O)[O-], 396.9
O-O: C=C(C)CC([O])=O + [O][N+](=O)[O-], 126.5
C-H: [CH]=C(C)CC(=O)OO[N+](=O)[O-] + [H], 470.9
C-H: [CH2]C(=C)CC(=O)OO[N+](=O)[O-] + [H], 372.8
C-H: C=C(C)[CH]C(=O)OO[N+](=O)[O-] + [H], 350.9
N-O: C=C(C)CC(=O)O[O] + O=[N+][O-], 119.6

### NCc1nnoc1N

C-N: [NH2] + [CH2]c1nnoc1N, 322.3
C-C: [CH2]N + Nc1[c]nno1, 454.8
N-H: [NH]Cc1nnoc1N + [H], 419.9
C-H: N[CH]c1nnoc1N + [H], 367.6
N-H: [NH]c1onnc1CN + [H], 378.7

### CP(C)C1CCC2(S(C)(=O)=O)CCCCCC2C1

C-P: [CH3] + C[P]C1CCC2(S(C)(=O)=O)CCCCCC2C1, 311.2
C-P: C[P]C + CS(=O)(=O)C12CC[CH]CC1CCCCC2, 298.4
C-S: CP(C)C1CC[C]2CCCCCC2C1 + C[S](=O)=O, 268.5
C-S: CP(C)C1CCC2([S](=O)=O)CCCCCC2C1 + [CH3], 282.4
C-H: [CH2]P(C)C1CCC2(S(C)(=O)=O)CCCCCC2C1 + [H], 404.8
C-H: CP(C)[C]1CCC2(S(C)(=O)=O)CCCCCC2C1 + [H], 390.8
C-H: CP(C)C1[CH]CC2(S(C)(=O)=O)CCCCCC2C1 + [H], 404.4
C-H: CP(C)C1C[CH]C2(S(C)(=O)=O)CCCCCC2C1 + [H], 397.9
C-H: [CH2]S(=O)(=O)C12CCCCCC1CC(P(C)C)CC2 + [H], 432.4
C-H: CP(C)C1CCC2(S(C)(=O)=O)[CH]CCCCC2C1 + [H], 389.5
C-H: CP(C)C1CCC2(S(C)(=O)=O)C[CH]CCCC2C1 + [H], 406.5
C-H: CP(C)C1CCC2(S(C)(=O)=O)CC[CH]CCC2C1 + [H], 403.0
C-H: CP(C)C1CCC2(S(C)(=O)=O)CCC[CH]CC2C1 + [H], 409.4
C-H: CP(C)C1CCC2(S(C)(=O)=O)CCCC[CH]C2C1 + [H], 406.7
C-H: CP(C)C1CCC2(S(C)(=O)=O)CCCCC[C]2C1 + [H], 374.5
C-H: CP(C)C1[CH]C2CCCCCC2(S(C)(=O)=O)CC1 + [H], 404.3

### NCc1cncc(F)c1

C-N: [NH2] + [CH2]c1cncc(F)c1, 308.3
C-C: [CH2]N + Fc1c[c]cnc1, 402.6
C-F: NCc1c[c]cnc1 + [F], 524.9
N-H: [NH]Cc1cncc(F)c1 + [H], 419.4
C-H: N[CH]c1cncc(F)c1 + [H], 333.3
C-H: NCc1[c]ncc(F)c1 + [H], 451.4
C-H: NCc1cn[c]c(F)c1 + [H], 452.8
C-H: NCc1[c]c(F)cnc1 + [H], 481.2